**Calculated heats of reaction (isolated molecules, 298.15 K, from a machine-learned potential, ±3 kJ/mol)**

{"reaction": "CC(=O)N(C)CC=O + C#N → CC(=O)N(C)CC(O)C#N", "type": "addition of hydrogen cyanide to the carbonyl group", "delta_h_kj_per_mol": -72, "gibbs_energy_of_reaction_kj_per_mol": -22}
{"reaction": "CC(=O)N(C)CC=O + ClCl → CC(=O)N(CCl)CC=O + Cl", "type": "chlorination of a saturated carbon", "delta_h_kj_per_mol": -129, "gibbs_energy_of_reaction_kj_per_mol": -125}
{"reaction": "CN(C)NC(C(=O)O)C(C)(C)C + C → CC + CC(C)C(NN(C)C)C(=O)O", "type": "exchange of groups with methane", "delta_h_kj_per_mol": 19, "gibbs_energy_of_reaction_kj_per_mol": 16}
{"reaction": "CN(C)NC(C(=O)O)C(C)(C)C + CN → CNC(=O)C(NN(C)C)C(C)(C)C + O", "type": "condensation of the acid with methylamine", "delta_h_kj_per_mol": -31, "gibbs_energy_of_reaction_kj_per_mol": -29}
{"reaction": "COC=COP(=O)(O)O + Br → COCC(Br)OP(=O)(O)O", "type": "addition of hydrogen bromide to the C=C bond", "delta_h_kj_per_mol": -67, "gibbs_energy_of_reaction_kj_per_mol": -22}
{"reaction": "COC=COP(=O)(O)O + O → COC=CO + O=P(O)(O)O", "type": "hydrolysis of the phosphate", "delta_h_kj_per_mol": 1, "gibbs_energy_of_reaction_kj_per_mol": -9}
{"reaction": "CSC(N)C(=O)OCC#N + C → CSC(C)N + N#CCOC=O", "type": "exchange of groups with methane", "delta_h_kj_per_mol": 29, "gibbs_energy_of_reaction_kj_per_mol": 19}
{"reaction": "CSC(N)C(=O)OCC#N + O → CSC(N)C(=O)O + N#CCO", "type": "hydrolysis of the C(=O)-O bond", "delta_h_kj_per_mol": 5, "gibbs_energy_of_reaction_kj_per_mol": -1}
{"reaction": "COC(=O)c1ccc([N+](=O)[O-])[nH]1 + O → CO + O=C(O)c1ccc([N+](=O)[O-])[nH]1", "type": "hydrolysis of the C(=O)-O bond", "delta_h_kj_per_mol": 22, "gibbs_energy_of_reaction_kj_per_mol": 18}
{"reaction": "COC(=O)c1ccc([N+](=O)[O-])[nH]1 + ClCl → COC(=O)c1[nH]c([N+](=O)[O-])cc1Cl + Cl", "type": "chlorination of the aromatic ring", "delta_h_kj_per_mol": -102, "gibbs_energy_of_reaction_kj_per_mol": -99}
{"reaction": "C=C(c1cc(C(C)(C)CC)[nH]n1)N(C)CCO + [H][H] → CCC(C)(C)c1cc(C(C)N(C)CCO)n[nH]1", "type": "hydrogenation of the C=C bond", "delta_h_kj_per_mol": -105, "gibbs_energy_of_reaction_kj_per_mol": -67}
{"reaction": "C=C(c1cc(C(C)(C)CC)[nH]n1)N(C)CCO + O → CCC(C)(C)c1cc(C(CO)N(C)CCO)n[nH]1", "type": "addition of water to the C=C bond", "delta_h_kj_per_mol": -23, "gibbs_energy_of_reaction_kj_per_mol": 26}
{"reaction": "COCNC(=S)Nc1ccc(C(F)(F)F)cc1 + ClCl → FC(F)(F)c1ccc(NC(=S)NCOCCl)cc1 + Cl", "type": "chlorination of a saturated carbon", "delta_h_kj_per_mol": -130, "gibbs_energy_of_reaction_kj_per_mol": -125}
{"reaction": "COCNC(=S)Nc1ccc(C(F)(F)F)cc1 + ClCl → COCNC(=S)Nc1ccc(C(F)(F)F)c(Cl)c1 + Cl", "type": "chlorination of the aromatic ring", "delta_h_kj_per_mol": -109, "gibbs_energy_of_reaction_kj_per_mol": -105}
{"reaction": "CC(=O)OCNC(=O)CCN + O → CC(=O)O + NCCC(=O)NCO", "type": "hydrolysis of the C(=O)-O bond", "delta_h_kj_per_mol": 9, "gibbs_energy_of_reaction_kj_per_mol": 4}
{"reaction": "CC(=O)OCNC(=O)CCN + C → CC(=O)NCOC(C)=O + CCN", "type": "exchange of groups with methane", "delta_h_kj_per_mol": 20, "gibbs_energy_of_reaction_kj_per_mol": 7}